Reaction thermochemistry (computed, isolated molecules, 298.15 K, from a machine-learned potential, ±0.5 kcal/mol):

reaction: heat of reaction (kcal/mol) | Gibbs energy of reaction (kcal/mol) | log10 K
C=CSC(S)C=C + hydrogen bromide, Br → C=CSC(S)CCBr: -17.8 | -6.7 | 4.9
C=CSC(S)C=C + water, O → C=CSC(S)CCO: -9.2 | 2.1 | -1.5
C=CSC(S)C=C + methane, C → propene, C=CC + C=CSCS: 3.9 | 1.8 | -1.4
C=CSC(S)C=C + bromine, BrBr → C=CC(S)SC(Br)CBr: -26.3 | -14.3 | 10.5